Heats of reaction (calculated, gas phase, 298.15 K, machine-learned potential, ±0.7 kcal/mol)

reaction: reaction enthalpy (kcal/mol)
O=C(O)c1ccc(Cl)nc1 + ClCl → O=C(O)c1cnc(Cl)cc1Cl + Cl: -23.5
O=C(O)c1ccc(Cl)nc1 + CO → COC(=O)c1ccc(Cl)nc1 + O: -5.2
O=C(O)c1ccc(Cl)nc1 + O[N+](=O)[O-] → O=C(O)c1ccc(Cl)nc1[N+](=O)[O-] + O: -20.9
O=C(O)c1ccc(Cl)nc1 + ClCl → O=C(O)c1cnc(Cl)c(Cl)c1 + Cl: -25.8